**Isomers of C8H13NO2, computed (isolated molecules, 298.15 K, from a machine-learned potential, ±0.9 kJ/mol)**

| isomer | enthalpy above the lowest of these (kJ/mol) |
| --- | --- |
| C[C@H]1C[C@@H](C(N)=O)CCC1=O | 0.0 |
| C[C@H]1C[C@H](C(N)=O)CCC1=O | 7.2 |